Calculated isomers (gas phase, 298.15 K)

**C8H18N2O2S (±0.6 kcal/mol)**

isomer: enthalpy above the lowest of these (kcal/mol)
CS(=O)(=O)[C@H]1CC[C@H](CN)C[C@@H]1N: 0.0
CSC[C@H](CO)C(=O)NCN(C)C: 3.1
CN(C)[C@H]1CCC[C@@H](S(C)(=O)=O)N1: 13.9
CN(C)C1CCN(S(C)(=O)=O)CC1: 15.0

**C10H16N2O4 (±0.3 kcal/mol)**

CC(=O)N(C(=O)O)[C@H]1CCC[C@H](C(N)=O)C1: 0.0
CC(=O)N(C(=O)O)[C@H]1CCC[C@@H](C(N)=O)C1: 4.3

**C3H9NO2 (±0.3 kcal/mol)**

CC(O)(O)CN: 0.0
C[C@](N)(O)CO: 4.8
NCCC(O)O: 5.5
CO[C@](C)(N)O: 8.7
NC[C@H](O)CO: 13.2
CO[C@H](O)CN: 16.2
NCCOCO: 19.8
COC[C@H](N)O: 19.9
NCOCCO: 22.4
COCOCN: 27.0
C[C@H](CN)OO: 69.2
CN(C)COO: 80.6

**C11H13NO2 (±0.2 kcal/mol)**

CC(=O)N/C=C\COc1ccccc1: 0.0
CC(=O)N/C=C/COc1ccccc1: 1.6

**C9H19F2N3O (±0.2 kcal/mol)**

CN(C(F)F)[C@H]1C[C@@H](N)NC[C@@H]1CCO: 0.0
CN(C(F)F)[C@H]1C[C@H](N)NC[C@@H]1CCO: 2.1
CN(C(F)F)[C@H]1C[C@H](N)NC[C@H]1CCO: 4.6
CN(C(F)F)[C@H]1C[C@@H](N)NC[C@H]1CCO: 7.6

**C10H13F4N5O (±0.3 kcal/mol)**

C#C[C@](N)(F)[C@@H](N)[C@@](C)(COC(F)(F)F)c1cnn[nH]1: 0.0
C#C[C@](N)(F)[C@H](N)[C@](C)(COC(F)(F)F)c1cnn[nH]1: 0.7
C#C[C@](N)(F)[C@H](N)[C@@](C)(COC(F)(F)F)c1cnn[nH]1: 1.3
C#C[C@](N)(F)[C@@H](N)[C@](C)(COC(F)(F)F)c1cnn[nH]1: 1.4

**C15H13F (±0.3 kcal/mol)**

Fc1ccc(C/C=C/c2ccccc2)cc1: 0.0
Fc1ccc(C/C=C\c2ccccc2)cc1: 1.7

**C15H22F2N2S (±0.3 kcal/mol)**

CC[C@]12CCc3[nH]ncc3[C@H]1[C@@H](C(F)F)[C@H](C(C)C)S2: 0.0
CC[C@]12CCc3[nH]ncc3[C@H]1[C@H](C(F)F)[C@H](C(C)C)S2: 1.3
CC[C@]12CCc3[nH]ncc3[C@H]1[C@@H](C(F)F)[C@@H](C(C)C)S2: 4.4
CC[C@]12CCc3[nH]ncc3[C@@H]1[C@H](C(F)F)[C@@H](C(C)C)S2: 7.4